Calculated bonds broken and formed (gas phase, 298.15 K, bond dissociation enthalpies in kcal/mol, ±0.6 kcal/mol)

O=C(Nc1cnsn1)c1nnno1 + methane (C) → Cc1cnsn1 + NC(=O)c1nnno1: ΔH -1.5 kcal/mol
  broken: C-N in O=C(Nc1cnsn1)c1nnno1 117.4, C-H in methane (C) 104.7
  formed: C-C in Cc1cnsn1 106.0, N-H in NC(=O)c1nnno1 117.6